**Reaction enthalpies from bond strengths, calculated (gas phase, 298.15 K, bond dissociation enthalpies in kcal/mol, ±0.4 kcal/mol)**

Cc1csnn1 + methane (C) → ethane (CC) + c1csnn1: ΔH 7.0 kcal/mol
  broken: C-C in Cc1csnn1 109.2, C-H in methane (C) 104.7
  formed: C-C in ethane (CC) 90.0, C-H in c1csnn1 116.9